Isomers (calculated, isolated molecules, 298.15 K, ±1 kJ/mol)

C3H11N5

isomer: ΔH relative to the lowest isomer listed (kJ/mol)
- NN[C@@H]1CN[C@@H](N)N1: 5
- NN[C@@H]1CN[C@H](N)N1: 0

C10H13F5OS

- FC(F)[C@@H]1C[C@]2(C(F)(F)F)OCCC[C@H]2CS1: 6
- FC(F)[C@@H]1C[C@]2(C(F)(F)F)OCCC[C@@H]2CS1: 5
- FC(F)[C@@H]1C[C@@]2(C(F)(F)F)OCCC[C@H]2CS1: 0
- FC(F)[C@@H]1C[C@@]2(C(F)(F)F)OCCC[C@@H]2CS1: 17

C5H10FN3O4S

- NN[C@@H]1OC[C@@H](O)[C@@](F)(S)[C@H]1[N+](=O)[O-]: 4
- NN[C@@H]1OC[C@@H](O)[C@@](F)(S)[C@@H]1[N+](=O)[O-]: 13
- NN[C@@H]1OC[C@@H](O)[C@](F)(S)[C@@H]1[N+](=O)[O-]: 9
- NN[C@@H]1OC[C@@H](O)[C@](F)(S)[C@H]1[N+](=O)[O-]: 0

C6H6BrF3O2

- C=CO[C@@H](/C=C/Br)OC(F)(F)F: 1
- C=CO[C@@H](/C=C\Br)OC(F)(F)F: 0

C10H10ClNO2

- CC(=O)C/C(=N/O)c1ccc(Cl)cc1: 12
- CC(=O)C/C(=N\O)c1ccc(Cl)cc1: 0

C10H13NO2

- CN(C)/C=C\[C@@H](C=O)c1ccco1: 14
- CN(C)/C=C/[C@@H](C=O)c1ccco1: 0